**Reaction energies (computed, isolated molecules, 298.15 K, from a machine-learned potential, ±3 kJ/mol)**

| reaction | type | heat of reaction (kJ/mol) | Gibbs energy of reaction (kJ/mol) |
| --- | --- | --- | --- |
| NC(=O)c1cc(-c2ccccc2)ccn1 + O[N+](=O)[O-] -> NC(=O)c1cc(-c2ccc([N+](=O)[O-])cc2)ccn1 + O | nitration of the aromatic ring with nitric acid | -124.3 | -117.9 |
| NC(=O)c1cc(-c2ccccc2)ccn1 + ClCl -> NC(=O)c1cc(-c2ccccc2)cc(Cl)n1 + Cl | chlorination of the aromatic ring | -127.6 | -125.3 |
| NC(=O)c1cc(C(F)(F)F)ccn1 + ClCl -> NC(=O)c1nccc(C(F)(F)F)c1Cl + Cl | chlorination of the aromatic ring | -79.1 | -74.9 |
| NC(=O)c1cc(C(F)(F)F)ccn1 + O[N+](=O)[O-] -> NC(=O)c1cc(C(F)(F)F)c([N+](=O)[O-])cn1 + O | nitration of the aromatic ring with nitric acid | -81.3 | -74.5 |
| NC(=O)c1cc(Cc2ccccc2)ccn1 + ClCl -> NC(=O)c1cc(C(Cl)c2ccccc2)ccn1 + Cl | chlorination of a saturated carbon | -114.0 | -110.5 |
| NC(=O)c1cc(Cc2ccccc2)ccn1 + C -> Cc1cc(Cc2ccccc2)ccn1 + NC=O | exchange of groups with methane | 48.2 | 33.9 |
| NC(=O)c1cc(S)ccn1 + ClCl -> NC(=O)c1cc(S)cc(Cl)n1 + Cl | chlorination of the aromatic ring | -126.0 | -123.8 |
| NC(=O)c1cc(S)ccn1 + O[N+](=O)[O-] -> NC(=O)c1nccc(S)c1[N+](=O)[O-] + O | nitration of the aromatic ring with nitric acid | -81.5 | -73.6 |
| NC(=O)c1cc([N+](=O)[O-])ccn1 + ClCl -> NC(=O)c1cc([N+](=O)[O-])cc(Cl)n1 + Cl | chlorination of the aromatic ring | -121.0 | -118.7 |
| NC(=O)c1cc([N+](=O)[O-])ccn1 + ClCl -> NC(=O)c1cc([N+](=O)[O-])c(Cl)cn1 + Cl | chlorination of the aromatic ring | -91.4 | -89.8 |
| NC(=O)c1ccnc(-c2ccccc2)c1 + ClCl -> NC(=O)c1ccnc(-c2ccccc2Cl)c1 + Cl | chlorination of the aromatic ring | -115.5 | -112.5 |
| NC(=O)c1ccnc(-c2ccccc2)c1 + O[N+](=O)[O-] -> NC(=O)c1ccnc(-c2cccc([N+](=O)[O-])c2)c1 + O | nitration of the aromatic ring with nitric acid | -128.0 | -121.4 |
| NC(=O)c1ccnc(C(=O)O)c1 + O[N+](=O)[O-] -> NC(=O)c1ccnc(C(=O)O)c1[N+](=O)[O-] + O | nitration of the aromatic ring with nitric acid | -74.8 | -66.9 |
| NC(=O)c1ccnc(C(=O)O)c1 + CN -> CNC(=O)c1cc(C(N)=O)ccn1 + O | condensation of the acid with methylamine | -42.3 | -40.8 |
| NC(=O)c1ccnc(C(F)(F)F)c1 + ClCl -> NC(=O)c1ccnc(C(F)(F)F)c1Cl + Cl | chlorination of the aromatic ring | -92.3 | -89.0 |
| NC(=O)c1ccnc(C(F)(F)F)c1 + O -> N + O=C(O)c1ccnc(C(F)(F)F)c1 | hydrolysis of the C(=O)-N bond | 6.7 | 7.2 |